## Reaction enthalpies from bond strengths (computed, gas phase, 298.15 K, bond dissociation enthalpies in kJ/mol, ±2 kJ/mol)

COc1ccc(C(N)=O)o1 + C -> CNC(=O)c1ccc(OC)o1 + [H][H]
Broken: N-H in COc1ccc(C(N)=O)o1 470, C-H in C 438
Formed: N-C in CNC(=O)c1ccc(OC)o1 397, H-H in [H][H] 435
ΔH = 908 - 832 = 76 kJ/mol

C=NOC(=O)CCOC + N -> C=NOC(=O)CN + COC
Broken: C-C in C=NOC(=O)CCOC 348, N-H in N 449
Formed: C-N in C=NOC(=O)CN 346, C-H in COC 402
ΔH = 797 - 748 = 49 kJ/mol

N#Cc1ccc(C2NC(=O)C2C(=O)O)cc1 + Cl -> N#Cc1ccc(Cl)cc1 + O=C(O)C1CNC1=O
Broken: C-C in N#Cc1ccc(C2NC(=O)C2C(=O)O)cc1 433, Cl-H in Cl 431
Formed: C-Cl in N#Cc1ccc(Cl)cc1 404, C-H in O=C(O)C1CNC1=O 415
ΔH = 864 - 819 = 45 kJ/mol

COC(=O)C1CCCC(C(N)=O)O1 + Cl -> COC(=O)C1CCCC(Cl)(C(N)=O)O1 + [H][H]
Broken: C-H in COC(=O)C1CCCC(C(N)=O)O1 374, Cl-H in Cl 431
Formed: C-Cl in COC(=O)C1CCCC(Cl)(C(N)=O)O1 314, H-H in [H][H] 435
ΔH = 805 - 749 = 56 kJ/mol

OCc1ccc2ccc(Cl)cc2n1 + N -> NO + Cc1ccc2ccc(Cl)cc2n1
Broken: O-C in OCc1ccc2ccc(Cl)cc2n1 355, N-H in N 449
Formed: O-N in NO 266, C-H in Cc1ccc2ccc(Cl)cc2n1 380
ΔH = 804 - 646 = 158 kJ/mol